Electron affinities of radicals (computed, gas phase, 298.15 K, ±0.4 kcal/mol)

radical: anion, electron affinity (kcal/mol)
[CH2]S(=O)CSSC: [CH2-]S(=O)CSSC, 48.2
CSS[CH]S(C)=O: CSS[CH-]S(C)=O, 57.4
[CH2]S(=O)(=O)CSSC: [CH2-]S(=O)(=O)CSSC, 59.5
CSS[CH]S(C)(=O)=O: CSS[CH-]S(C)(=O)=O, 62.4